Computed geometry (isolated molecules, Å, at the energy minimum)

13
C5H5NO2
O -2.8821 1.0636 -0.5304
H -0.8417 -2.0488 0.9034
C -0.9573 -0.0856 0.0194
N -0.3717 0.9932 -0.4500
H 2.8192 0.0522 0.0250
H 1.4263 1.9246 -0.8290
O -2.3078 -0.1417 0.0149
C 0.9742 1.0239 -0.4385
C -0.2852 -1.2022 0.5329
C 1.0902 -1.1512 0.5336
H -2.0671 1.5726 -0.7350
H 1.6602 -1.9852 0.9167
C 1.7428 -0.0153 0.0369

Structure: 2-hydroperoxypyridine (OOc1ccccn1)

19
C6H9N3O
N 0.1442 3.4330 -1.1355
H 1.3576 1.6149 0.8169
H -1.0313 0.9484 2.1977
C 0.6695 -2.1150 -1.3617
H -1.3648 -1.3197 0.2324
H 0.4085 0.3351 -1.6532
N -1.1557 1.1344 1.2117
C -0.3097 0.8593 -1.0281
H -1.0997 2.1360 1.0723
C -0.3914 -1.0595 0.6439
H -1.3133 0.6302 -1.3813
O 1.1789 0.6710 0.8761
H 1.6805 -1.6163 0.3923
C -0.0702 2.2964 -1.1456
C -0.1579 0.4362 0.4450
N 0.6230 -2.2032 -2.5137
H -0.4401 -1.2214 1.7212
C 0.6994 -1.9814 0.0948
H 0.5726 -2.9782 0.5148

Structure: N#CCC[C@@](N)(O)CC#N

39
C13H22N2O2
C 2.7506 3.5646 0.0620
H -1.0437 1.8352 -0.4051
H 3.6296 3.2539 -0.5057
H -0.5973 -5.1890 -2.2681
H -1.0943 -3.2656 1.4752
H -0.7963 -0.5105 -1.4283
C 0.0973 3.0337 1.0699
C -0.4237 1.7457 0.4777
C -1.4489 -0.7249 -0.5651
H -2.2001 0.0626 -0.5242
H 0.4569 0.5166 1.9165
C 0.2837 -1.7653 0.7872
C -0.3828 -3.1224 0.6613
H 0.7726 -1.6710 1.7566
H 0.4921 5.0564 0.5059
H -0.6301 3.4197 1.7871
H -0.4185 -3.1287 -1.4867
C -0.1867 0.5552 1.0446
N -0.6867 -0.6855 0.6670
N -1.3757 -5.4176 -1.6825
C 1.5476 3.7691 -0.8509
H 2.9945 4.5024 0.5662
C 2.4276 2.5084 1.1029
H -1.7975 -6.3256 -1.7509
C -1.1375 -3.2173 -0.6648
H 2.2903 1.5400 0.6099
C -2.1369 -2.0681 -0.7463
H 0.3738 -3.9060 0.7302
H -2.6537 -2.0784 -1.7073
O 1.2711 2.8409 1.8594
H 1.0639 -1.6687 0.0143
C -1.8550 -4.5494 -0.7518
H -0.5691 4.2001 -0.6086
H 1.7359 4.5647 -1.5721
C 0.3300 4.1011 0.0026
O -2.7902 -4.8300 -0.0267
H -2.8842 -2.2106 0.0341
H 3.2287 2.4109 1.8334
H 1.3627 2.8534 -1.4188

Structure: NC(=O)C1CCN(/C=C/[C@@H]2CCCCO2)CC1

39
C13H22N2O2
H 2.3118 0.5003 0.6225
H -0.1116 0.1226 1.0411
H -2.6709 -4.7821 -0.7936
H 3.1991 4.3471 1.9116
H 0.2062 -1.6566 -0.3100
O 4.5049 2.1406 0.0731
H -3.8828 -3.7937 1.2153
N 0.0979 0.9429 -0.8732
H 2.5821 1.7528 -1.6274
C 2.1635 2.6138 0.2833
H -0.4129 -3.9573 -0.2976
N 3.9201 3.8137 1.4678
C -0.8623 -1.8725 -0.2650
C 3.6351 2.8226 0.5803
C 0.2344 1.0414 0.5793
C 1.6786 1.3254 0.9523
H -0.1721 3.0128 -1.1953
O -1.1672 -1.8183 1.1388
H -0.4066 1.8579 0.9529
H 1.5852 3.4530 0.6854
H -2.6325 -2.0222 2.4971
C -2.5170 -2.1500 1.4226
H 2.1919 3.4703 -1.7021
H 1.7646 1.4038 2.0377
H 0.3470 2.0686 -2.6002
H -2.2200 -4.2590 1.5761
H -1.6266 1.0086 -2.0703
C -2.8374 -3.5708 0.9946
C -1.1169 -3.2833 -0.7901
H -2.5127 -1.0936 -1.5547
C 0.4801 2.1868 -1.5258
H 4.8758 3.9486 1.7420
C -1.0860 0.3857 -1.3623
H -3.1881 -1.4426 0.9206
H -3.2563 -3.1552 -1.0727
H -0.9104 -3.3129 -1.8609
C 1.9296 2.5258 -1.2221
C -2.5412 -3.7427 -0.4909
C -1.5763 -0.8321 -1.0803

Structure: NC(=O)C1CCN(/C=C\[C@@H]2CCCCO2)CC1

29
C10H18O
O 0.6983 3.7209 0.5660
C 2.9450 3.4395 -0.9976
H 2.3701 1.3976 -0.5709
H 3.7662 3.1619 -1.6557
C -0.3920 0.4801 -0.4585
H -0.3957 -2.7450 -1.4074
H -0.3232 -2.4491 2.3383
H -3.1220 -2.1861 1.1142
C 0.7490 2.6611 -0.0302
H 0.4232 0.1820 -1.1085
H 0.3448 -0.9135 1.7778
H -2.1094 -3.6295 1.0304
H 1.5255 2.0965 -1.9275
H -2.7519 -2.9158 -0.4515
H -2.3058 -0.0279 0.2988
C -1.0993 -1.8126 0.4233
H 3.3466 3.6529 -0.0098
C -2.3453 -2.6871 0.5347
H 0.1914 -3.5101 0.0705
H 0.8872 -1.9834 -0.4579
C -0.3472 1.6810 0.1297
C -1.5051 -0.4992 -0.2756
H -1.1473 2.0073 0.7844
C -0.5605 -1.5190 1.8205
H 2.4957 4.3574 -1.3695
H -1.2977 -0.9783 2.4162
H -1.9170 -0.7548 -1.2572
C 1.9180 2.3242 -0.9336
C -0.0415 -2.5511 -0.3934

Structure: CCC(=O)/C=C/CC(C)(C)C

22
C10H7F3N2
C 0.9946 1.5962 0.5615
H -0.8907 -3.1891 -0.7271
C 0.2075 1.9808 -0.5202
H 1.5510 2.3374 1.1163
H -1.1573 1.3459 -2.0464
H -0.5681 -4.0011 0.8014
C -2.0353 -2.5022 0.8699
F 0.2443 4.2460 0.1040
C -0.5380 1.0399 -1.2168
F -0.8968 3.7258 -1.6490
H 1.6323 -0.0291 1.7918
C -0.7777 -3.0359 0.3476
F 1.2536 3.7093 -1.7169
C 1.0438 0.2626 0.9327
C 0.4086 -2.1314 0.6195
N -3.0254 -2.0682 1.2790
C -0.4931 -0.2943 -0.8325
C 0.1958 3.4203 -0.9458
C 0.3118 -0.6994 0.2319
H -1.0875 -1.0143 -1.3763
N 1.4313 -2.6836 1.1411
H 2.1954 -2.0156 1.2342

Structure: N#CCC(=N)c1ccc(C(F)(F)F)cc1